**Bond dissociation enthalpies of CC(C)CC(O)CCN, computed (isolated molecules, 298.15 K, machine-learned potential, ±0.02 eV)**

bond: radicals formed | bond dissociation enthalpy (eV)
O-H: CC(C)CC([O])CCN + hydrogen atom ([H]) | 4.623
C-H: [CH2]C(C)CC(O)CCN + hydrogen atom ([H]) | 4.403
N-H: CC(C)CC(O)CC[NH] + hydrogen atom ([H]) | 4.391
C-H: CC(C)CC(O)[CH]CN + hydrogen atom ([H]) | 4.315
C-H: CC(C)[CH]C(O)CCN + hydrogen atom ([H]) | 4.278
C-O: CC(C)C[CH]CCN + hydroxyl radical ([OH]) | 4.217
C-H: C[C](C)CC(O)CCN + hydrogen atom ([H]) | 4.154
C-H: CC(C)CC(O)C[CH]N + hydrogen atom ([H]) | 3.947
C-H: CC(C)C[C](O)CCN + hydrogen atom ([H]) | 3.919
C-C: CC(C)C[CH]O + [CH2]CN | 3.826
C-C: isopropyl radical (C[CH]C) + [CH2]C(O)CCN | 3.769
C-C: methyl radical ([CH3]) + C[CH]CC(O)CCN | 3.764
C-N: [CH2]CC(O)CC(C)C + amino radical ([NH2]) | 3.751
C-C: [CH2]C(O)CC(C)C + [CH2]N | 3.657
C-C: [CH2]C(C)C + NCC[CH]O | 3.609